**Computed reaction enthalpies from bond strengths (gas phase, 298.15 K, bond dissociation enthalpies in kJ/mol, ±2 kJ/mol)**

CC(=O)Nc1ccc(C)s1 + Br -> CC(=O)Nc1ccc(Br)s1 + C; broken C-C in CC(=O)Nc1ccc(C)s1 451.9, Br-H in Br 364.7; formed C-Br in CC(=O)Nc1ccc(Br)s1 351.4, C-H in C 438.0; ΔH 816.6 - 789.4 = 27.2 kJ/mol

CC(=O)Oc1ccc(-c2ccncc2)s1 + ClCl -> O=C(CCl)Oc1ccc(-c2ccncc2)s1 + Cl; broken C-H in CC(=O)Oc1ccc(-c2ccncc2)s1 410.2, Cl-Cl in ClCl 242.0; formed C-Cl in O=C(CCl)Oc1ccc(-c2ccncc2)s1 314.0, H-Cl in Cl 431.1; ΔH 652.2 - 745.1 = -92.9 kJ/mol

CC(=O)Oc1ccc(C(C)(C)C)s1 + O -> CC(C)(C)O + CC(=O)Oc1cccs1; broken C-C in CC(=O)Oc1ccc(C(C)(C)C)s1 439.8, O-H in O 496.4; formed C-O in CC(C)(C)O 402.1, C-H in CC(=O)Oc1cccs1 491.6; ΔH 936.2 - 893.7 = 42.5 kJ/mol